## Computed electron affinities of radicals (isolated molecules, 298.15 K, from a machine-learned potential, ±2 kJ/mol)

radical: anion, electron affinity (kJ/mol)
COc1ncccc1C([O])=O: COc1ncccc1C(=O)[O-], 341